Calculated reaction enthalpies from bond strengths (isolated molecules, 298.15 K, bond dissociation enthalpies in kJ/mol, from a machine-learned potential, ±3 kJ/mol)

C=Cc1cccc(C(N)=O)c1-c1ccccc1 + chlorine (ClCl) -> C=Cc1cccc(C(N)=O)c1-c1cccc(Cl)c1 + hydrogen chloride (Cl): ΔH -122.2 kJ/mol
  broken: C-H in C=Cc1cccc(C(N)=O)c1-c1ccccc1 471.9, Cl-Cl in chlorine (ClCl) 242.0
  formed: C-Cl in C=Cc1cccc(C(N)=O)c1-c1cccc(Cl)c1 405.0, H-Cl in hydrogen chloride (Cl) 431.1